Effects of one substituent, calculated (isolated molecules, 298.15 K, from a machine-learned potential, ±0.5 kcal/mol):

**Bond dissociation enthalpy**

{"substituent": "vinyl", "molecule": "C=CC(O)C(=O)OCBr", "product": "C=C[CH]O + O=[C]OCBr", "bond_dissociation_enthalpy_kcal_per_mol": 74.1}
{"substituent": "amino", "molecule": "NC(O)C(=O)OCBr", "product": "N[CH]O + O=[C]OCBr", "bond_dissociation_enthalpy_kcal_per_mol": 88.7}
{"substituent": "dimethylamino", "molecule": "CN(C)C(O)C(=O)OCBr", "product": "CN(C)[CH]O + O=[C]OCBr", "bond_dissociation_enthalpy_kcal_per_mol": 88.2}
{"substituent": "acetoxy", "molecule": "CC(=O)OC(O)C(=O)OCBr", "product": "CC(=O)O[CH]O + O=[C]OCBr", "bond_dissociation_enthalpy_kcal_per_mol": 88.0}
{"substituent": "fluoro", "molecule": "O=C(OCBr)C(O)F", "product": "O=[C]OCBr + O[CH]F", "bond_dissociation_enthalpy_kcal_per_mol": 90.4}
{"substituent": "methyl", "molecule": "CC(O)C(=O)OCBr", "product": "C[CH]O + O=[C]OCBr", "bond_dissociation_enthalpy_kcal_per_mol": 91.0}
{"substituent": "aminomethyl", "molecule": "NCC(O)C(=O)OCBr", "product": "NC[CH]O + O=[C]OCBr", "bond_dissociation_enthalpy_kcal_per_mol": 88.2}
{"substituent": "H", "molecule": "O=C(CO)OCBr", "product": "O=[C]OCBr + [CH2]O", "bond_dissociation_enthalpy_kcal_per_mol": 91.4}
{"substituent": "chloro", "molecule": "O=C(OCBr)C(O)Cl", "product": "O=[C]OCBr + O[CH]Cl", "bond_dissociation_enthalpy_kcal_per_mol": 87.9}
{"substituent": "nitro", "molecule": "O=C(OCBr)C(O)[N+](=O)[O-]", "product": "O=[C]OCBr + O=[N+]([O-])[CH]O", "bond_dissociation_enthalpy_kcal_per_mol": 75.8}
{"substituent": "acetamido", "molecule": "CC(=O)NC(O)C(=O)OCBr", "product": "CC(=O)N[CH]O + O=[C]OCBr", "bond_dissociation_enthalpy_kcal_per_mol": 85.7}
{"substituent": "benzyl", "molecule": "O=C(OCBr)C(O)Cc1ccccc1", "product": "O=[C]OCBr + O[CH]Cc1ccccc1", "bond_dissociation_enthalpy_kcal_per_mol": 91.3}

**Deprotonation enthalpy**

{"substituent": "formyl", "molecule": "CC(C)(C)COCC=O", "product": "CC(C)(C)CO[CH-]C=O", "deprotonation_enthalpy_kcal_per_mol": 360.3}
{"substituent": "methylsulfonyl", "molecule": "CC(C)(C)COCS(C)(=O)=O", "product": "CC(C)(C)CO[CH-]S(C)(=O)=O", "deprotonation_enthalpy_kcal_per_mol": 367.4}
{"substituent": "acetyl", "molecule": "CC(=O)COCC(C)(C)C", "product": "CC(=O)[CH-]OCC(C)(C)C", "deprotonation_enthalpy_kcal_per_mol": 363.7}
{"substituent": "methoxycarbonyl", "molecule": "COC(=O)COCC(C)(C)C", "product": "COC(=O)[CH-]OCC(C)(C)C", "deprotonation_enthalpy_kcal_per_mol": 370.0}
{"substituent": "nitro", "molecule": "CC(C)(C)COC[N+](=O)[O-]", "product": "CC(C)(C)CO[CH-][N+](=O)[O-]", "deprotonation_enthalpy_kcal_per_mol": 355.9}
{"substituent": "carbamoyl", "molecule": "CC(C)(C)COCC(N)=O", "product": "CC(C)(C)CO[CH-]C(N)=O", "deprotonation_enthalpy_kcal_per_mol": 375.8}
{"substituent": "cyano", "molecule": "CC(C)(C)COCC#N", "product": "CC(C)(C)CO[CH-]C#N", "deprotonation_enthalpy_kcal_per_mol": 372.9}
{"substituent": "carboxy", "molecule": "CC(C)(C)COCC(=O)O", "product": "CC(C)(C)CO[CH-]C(=O)O", "deprotonation_enthalpy_kcal_per_mol": 366.9}

**Proton affinity**

{"substituent": "methylthio", "molecule": "CSCOCC(=O)O", "product": "CSC[OH+]CC(=O)O", "proton_affinity_kcal_per_mol": 194.7}
{"substituent": "methoxycarbonyl", "molecule": "COC(=O)COCC(=O)O", "product": "COC(=O)C[OH+]CC(=O)O", "proton_affinity_kcal_per_mol": 196.1}
{"substituent": "hydroxy", "molecule": "O=C(O)COCO", "product": "O=C(O)C[OH+]CO", "proton_affinity_kcal_per_mol": 192.1}
{"substituent": "phenyl", "molecule": "O=C(O)COCc1ccccc1", "product": "O=C(O)C[OH+]Cc1ccccc1", "proton_affinity_kcal_per_mol": 200.0}
{"substituent": "ethyl", "molecule": "CCCOCC(=O)O", "product": "CCC[OH+]CC(=O)O", "proton_affinity_kcal_per_mol": 197.7}
{"substituent": "ethynyl", "molecule": "C#CCOCC(=O)O", "product": "C#CC[OH+]CC(=O)O", "proton_affinity_kcal_per_mol": 192.8}
{"substituent": "vinyl", "molecule": "C=CCOCC(=O)O", "product": "C=CC[OH+]CC(=O)O", "proton_affinity_kcal_per_mol": 197.4}
{"substituent": "trifluoromethyl", "molecule": "O=C(O)COCC(F)(F)F", "product": "O=C(O)C[OH+]CC(F)(F)F", "proton_affinity_kcal_per_mol": 183.5}
{"substituent": "fluoro", "molecule": "O=C(O)COCF", "product": "O=C(O)C[OH+]CF", "proton_affinity_kcal_per_mol": 184.0}
{"substituent": "bromo", "molecule": "O=C(O)COCBr", "product": "O=C(O)C[OH+]CBr", "proton_affinity_kcal_per_mol": 184.7}
{"substituent": "acetyl", "molecule": "CC(=O)COCC(=O)O", "product": "CC(=O)C[OH+]CC(=O)O", "proton_affinity_kcal_per_mol": 196.8}
{"substituent": "H", "molecule": "COCC(=O)O", "product": "C[OH+]CC(=O)O", "proton_affinity_kcal_per_mol": 193.0}